Relaxed molecules, calculated positions (Å). Atoms in the order of the SMILES, hydrogens last

**C=C[C@@H](C#CC)N/C=C/C=O**

C1: at (0.700, 3.226, 0.018)
C2: at (0.859, 2.225, 0.878)
C3: at (0.294, 0.839, 0.703)
C4: at (-0.525, 0.681, -0.505)
C5: at (-1.191, 0.508, -1.495)
C6: at (-2.001, 0.282, -2.688)
N7: at (1.399, -0.109, 0.755)
C8: at (1.191, -1.445, 0.900)
C9: at (0.024, -2.066, 1.179)
C10: at (0.036, -3.501, 1.370)
O11: at (-0.939, -4.182, 1.622)
H12: at (0.124, 3.098, -0.888)
H13: at (1.137, 4.194, 0.212)
H14: at (1.435, 2.359, 1.785)
H15: at (-0.334, 0.622, 1.572)
H16: at (-1.576, 0.798, -3.547)
H17: at (-3.016, 0.644, -2.539)
H18: at (-2.048, -0.781, -2.917)
H19: at (2.230, 0.172, 0.262)
H20: at (2.090, -2.043, 0.806)
H21: at (-0.922, -1.549, 1.251)
H22: at (1.033, -3.974, 1.267)

**CC(=O)C[C@@H](O)/C=C\C(N)=O**

C1: at (2.317, -2.452, -0.162)
C2: at (2.073, -0.994, -0.433)
O3: at (2.976, -0.181, -0.404)
C4: at (0.647, -0.594, -0.733)
C5: at (0.430, 0.912, -0.611)
O6: at (1.200, 1.616, -1.573)
C7: at (-0.997, 1.277, -0.879)
C8: at (-2.036, 1.188, -0.041)
C9: at (-1.935, 0.701, 1.354)
N10: at (-3.055, 0.902, 2.105)
O11: at (-0.951, 0.141, 1.809)
H12: at (1.864, -2.711, 0.795)
H13: at (1.835, -3.066, -0.924)
H14: at (3.383, -2.654, -0.130)
H15: at (-0.020, -1.125, -0.053)
H16: at (0.417, -0.919, -1.752)
H17: at (0.707, 1.213, 0.401)
H18: at (2.116, 1.396, -1.372)
H19: at (-1.169, 1.661, -1.878)
H20: at (-3.013, 1.504, -0.387)
H21: at (-3.792, 1.500, 1.786)
H22: at (-3.000, 0.684, 3.083)

**CC(C)(C)[C@@H]1C[C@H]2CCC[C@@H]1C2**

C1: at (0.307, 1.644, 2.214)
C2: at (1.077, 0.763, 1.228)
C3: at (2.005, -0.146, 2.037)
C4: at (1.917, 1.658, 0.318)
C5: at (0.074, -0.112, 0.446)
C6: at (0.717, -1.185, -0.475)
C7: at (-0.006, -1.077, -1.827)
C8: at (-1.325, -1.854, -1.855)
C9: at (-2.229, -1.483, -0.678)
C10: at (-2.288, 0.029, -0.445)
C11: at (-0.890, 0.656, -0.494)
C12: at (-0.308, 0.419, -1.889)
H13: at (0.999, 2.231, 2.820)
H14: at (-0.359, 2.339, 1.702)
H15: at (-0.294, 1.033, 2.888)
H16: at (1.427, -0.798, 2.693)
H17: at (2.675, 0.452, 2.658)
H18: at (2.620, -0.774, 1.393)
H19: at (1.292, 2.356, -0.239)
H20: at (2.618, 2.244, 0.916)
H21: at (2.499, 1.077, -0.397)
H22: at (-0.520, -0.613, 1.217)
H23: at (0.654, -2.187, -0.046)
H24: at (1.776, -0.970, -0.623)
H25: at (0.631, -1.413, -2.646)
H26: at (-1.834, -1.633, -2.798)
H27: at (-1.130, -2.929, -1.844)
H28: at (-1.849, -1.968, 0.224)
H29: at (-3.233, -1.880, -0.835)
H30: at (-2.759, 0.233, 0.519)
H31: at (-2.912, 0.499, -1.211)
H32: at (-0.956, 1.716, -0.246)
H33: at (-1.008, 0.680, -2.686)
H34: at (0.609, 0.991, -2.038)

**NC(=O)CSCOc1ccccc1**

N1: at (-0.753, -0.371, -2.414)
C2: at (-0.653, 0.861, -2.976)
O3: at (-0.164, 1.060, -4.070)
C4: at (-1.252, 1.999, -2.166)
S5: at (-0.343, 2.383, -0.645)
C6: at (-1.305, 1.469, 0.573)
O7: at (-1.170, 0.062, 0.539)
C8: at (-0.030, -0.498, 1.066)
C9: at (-0.006, -1.892, 1.062)
C10: at (1.094, -2.563, 1.572)
C11: at (2.175, -1.852, 2.088)
C12: at (2.141, -0.465, 2.084)
C13: at (1.044, 0.225, 1.571)
H14: at (-0.962, -0.458, -1.433)
H15: at (-0.241, -1.111, -2.862)
H16: at (-2.290, 1.788, -1.906)
H17: at (-1.215, 2.888, -2.788)
H18: at (-2.362, 1.656, 0.403)
H19: at (-1.021, 1.862, 1.549)
H20: at (-0.859, -2.427, 0.669)
H21: at (1.105, -3.643, 1.570)
H22: at (3.033, -2.375, 2.485)
H23: at (2.977, 0.098, 2.474)
H24: at (1.057, 1.303, 1.556)